Relaxed molecules: computed positions (Å); atoms in the order of the SMILES, hydrogens last

CS(=O)(=O)CC[C@@H](Cl)[C@@H]1CO1:

22
CS(=O)(=O)CC[C@@H](Cl)[C@@H]1CO1
C 0.541 1.844 2.867
S -0.341 0.392 2.386
O -1.741 0.702 2.379
O 0.143 -0.706 3.173
C 0.173 0.136 0.705
C -0.542 -1.094 0.154
C -0.094 -1.397 -1.266
Cl -0.937 -2.871 -1.840
C -0.397 -0.292 -2.234
C 0.443 -0.080 -3.404
O 0.567 0.766 -2.251
H 0.235 2.675 2.236
H 0.260 2.028 3.900
H 1.608 1.656 2.795
H 1.255 0.004 0.715
H -0.071 1.039 0.148
H -0.332 -1.955 0.787
H -1.619 -0.929 0.166
H 0.972 -1.617 -1.301
H -1.431 0.036 -2.262
H 1.281 -0.743 -3.573
H 0.028 0.404 -4.277

Double bonds: S2=O3, S2=O4

Angles: C1–S2–O3 108°, C1–S2–O4 108°, C1–S2–C5 103°, O3–S2–O4 120°, O3–S2–C5 108°, O4–S2–C5 108°, S2–C5–C6 109°, C5–C6–C7 111°, C6–C7–Cl8 109°, C6–C7–C9 113°, Cl8–C7–C9 108°, C7–C9–C10 121°, C7–C9–O11 115°, C10–C9–O11 60°, C9–C10–O11 59°, C9–O11–C10 61°

C#CC[C@@H](C=O)CO:

16
C#CC[C@@H](C=O)CO
C -2.634 -0.078 -1.841
C -1.474 -0.151 -1.524
C -0.076 -0.212 -1.101
C 0.161 0.472 0.257
C -0.644 -0.213 1.333
O -0.156 -0.683 2.336
C 1.639 0.510 0.619
O 2.202 -0.783 0.712
H -3.654 -0.023 -2.132
H 0.254 -1.249 -1.044
H 0.548 0.277 -1.849
H -0.218 1.498 0.186
H -1.729 -0.281 1.156
H 2.190 1.034 -0.161
H 1.769 1.061 1.554
H 1.823 -1.182 1.501

Double bond: C5=O6
Triple bond: C1#C2

Angles: C1–C2–C3 178°, C2–C3–C4 113°, C3–C4–C5 110°, C3–C4–C7 112°, C5–C4–C7 111°, C4–C5–O6 124°, C4–C7–O8 112°